Conformers of NC/C(CBr)=N\O (computed, gas phase, atoms numbered as in the SMILES, hydrogens last, machine-learned potential, ±0.1 kcal/mol):

conformer: shape, energy above the lowest (kcal/mol)
- 1: H8-N1-C2-C3 165°; N1-C2-C3-C4 13°; C2-C3-C4-Br5 70°; C3-N6-O7-H14 179°, 0.00
- 2: H8-N1-C2-C3 59°; N1-C2-C3-C4 -108°; C2-C3-C4-Br5 62°; C3-N6-O7-H14 179°, 0.23
- 3: H8-N1-C2-C3 -70°; N1-C2-C3-C4 -97°; C2-C3-C4-Br5 -69°; C3-N6-O7-H14 178°, 0.84
- 4: H8-N1-C2-C3 66°; N1-C2-C3-C4 -129°; C2-C3-C4-Br5 66°; C3-N6-O7-H14 -24°; hydrogen bond O7-H···N1 1.85 Å, 1.92
- 5: H8-N1-C2-C3 -67°; N1-C2-C3-C4 137°; C2-C3-C4-Br5 61°; C3-N6-O7-H14 18°; hydrogen bond O7-H···N1 1.81 Å, 2.76